## Bond strengths, computed (gas phase, 298.15 K, machine-learned potential, ±0.03 eV)

### CCc1cc(F)cc(OC)c1

bond	radicals formed	bond dissociation enthalpy (eV)
C-C	methyl radical, [CH3] + [CH2]c1cc(F)cc(OC)c1	3.372
C-C	ethyl radical, [CH2]C + COc1c[c]cc(F)c1	4.449
C-F	CCc1c[c]cc(OC)c1 + fluorine atom, [F]	5.485
C-O	CCc1c[c]cc(F)c1 + methoxy radical, C[O]	4.426
C-O	CCc1cc([O])cc(F)c1 + methyl radical, [CH3]	2.845
C-H	[CH2]Cc1cc(F)cc(OC)c1 + hydrogen atom, [H]	4.417
C-H	C[CH]c1cc(F)cc(OC)c1 + hydrogen atom, [H]	3.810
C-H	CCc1[c]c(F)cc(OC)c1 + hydrogen atom, [H]	5.031
C-H	CCc1cc(F)[c]c(OC)c1 + hydrogen atom, [H]	5.015
C-H	[CH2]Oc1cc(F)cc(CC)c1 + hydrogen atom, [H]	4.243
C-H	CCc1[c]c(OC)cc(F)c1 + hydrogen atom, [H]	4.923

### CCc1cc(NC(C)=O)cc(C2CC2)c1

bond	radicals formed	bond dissociation enthalpy (eV)
C-C	methyl radical, [CH3] + [CH2]c1cc(NC(C)=O)cc(C2CC2)c1	3.378
C-C	ethyl radical, [CH2]C + CC(=O)Nc1c[c]cc(C2CC2)c1	4.434
C-N	CCc1c[c]cc(C2CC2)c1 + CC([NH])=O	4.755
C-N	CCc1cc([NH])cc(C2CC2)c1 + acetyl radical, C[C]=O	3.592
C-C	CCc1cc(N[C]=O)cc(C2CC2)c1 + methyl radical, [CH3]	3.795
C-C	CCc1c[c]cc(NC(C)=O)c1 + [CH]1CC1	4.886
C-H	[CH2]Cc1cc(NC(C)=O)cc(C2CC2)c1 + hydrogen atom, [H]	4.395
C-H	C[CH]c1cc(NC(C)=O)cc(C2CC2)c1 + hydrogen atom, [H]	3.824
C-H	CCc1[c]c(NC(C)=O)cc(C2CC2)c1 + hydrogen atom, [H]	4.899
N-H	CCc1cc([N]C(C)=O)cc(C2CC2)c1 + hydrogen atom, [H]	4.147
C-H	[CH2]C(=O)Nc1cc(CC)cc(C2CC2)c1 + hydrogen atom, [H]	4.241
C-H	CCc1cc(NC(C)=O)[c]c(C2CC2)c1 + hydrogen atom, [H]	4.897
C-H	CCc1cc(NC(C)=O)cc([C]2CC2)c1 + hydrogen atom, [H]	4.243
C-H	CCc1cc(NC(C)=O)cc(C2[CH]C2)c1 + hydrogen atom, [H]	4.689
C-H	CCc1[c]c(C2CC2)cc(NC(C)=O)c1 + hydrogen atom, [H]	4.886

### CCc1cc(O)cc(F)c1

bond	radicals formed	bond dissociation enthalpy (eV)
C-C	methyl radical, [CH3] + [CH2]c1cc(O)cc(F)c1	3.373
C-C	ethyl radical, [CH2]C + Oc1c[c]cc(F)c1	4.455
C-O	CCc1c[c]cc(F)c1 + hydroxyl radical, [OH]	4.838
C-F	CCc1c[c]cc(O)c1 + fluorine atom, [F]	5.486
C-H	[CH2]Cc1cc(O)cc(F)c1 + hydrogen atom, [H]	4.419
C-H	C[CH]c1cc(O)cc(F)c1 + hydrogen atom, [H]	3.793
C-H	CCc1[c]c(O)cc(F)c1 + hydrogen atom, [H]	4.950
O-H	CCc1cc([O])cc(F)c1 + hydrogen atom, [H]	3.816
C-H	CCc1cc(O)[c]c(F)c1 + hydrogen atom, [H]	5.049
C-H	CCc1[c]c(F)cc(O)c1 + hydrogen atom, [H]	5.034

### CCc1cc(OC(C)=O)cc(C(=O)OC)c1

bond	radicals formed	bond dissociation enthalpy (eV)
C-C	methyl radical, [CH3] + [CH2]c1cc(OC(C)=O)cc(C(=O)OC)c1	3.396
C-C	ethyl radical, [CH2]C + COC(=O)c1c[c]cc(OC(C)=O)c1	4.473
C-O	CCc1c[c]cc(C(=O)OC)c1 + CC([O])=O	4.340
C-O	CCc1cc([O])cc(C(=O)OC)c1 + acetyl radical, C[C]=O	3.331
C-C	CCc1cc(O[C]=O)cc(C(=O)OC)c1 + methyl radical, [CH3]	4.050
C-C	CCc1c[c]cc(OC(C)=O)c1 + CO[C]=O	4.679
C-O	CCc1cc([C]=O)cc(OC(C)=O)c1 + methoxy radical, C[O]	4.366
C-O	CCc1cc(OC(C)=O)cc(C([O])=O)c1 + methyl radical, [CH3]	3.798
C-H	[CH2]Cc1cc(OC(C)=O)cc(C(=O)OC)c1 + hydrogen atom, [H]	4.416
C-H	C[CH]c1cc(OC(C)=O)cc(C(=O)OC)c1 + hydrogen atom, [H]	3.804
C-H	CCc1[c]c(OC(C)=O)cc(C(=O)OC)c1 + hydrogen atom, [H]	4.922
C-H	[CH2]C(=O)Oc1cc(CC)cc(C(=O)OC)c1 + hydrogen atom, [H]	4.272
C-H	CCc1cc(OC(C)=O)[c]c(C(=O)OC)c1 + hydrogen atom, [H]	4.998
C-H	[CH2]OC(=O)c1cc(CC)cc(OC(C)=O)c1 + hydrogen atom, [H]	4.300
C-H	CCc1[c]c(C(=O)OC)cc(OC(C)=O)c1 + hydrogen atom, [H]	4.953

### CCc1cc(S(C)(=O)=O)cc(S(C)(=O)=O)c1

bond	radicals formed	bond dissociation enthalpy (eV)
C-C	methyl radical, [CH3] + [CH2]c1cc(S(C)(=O)=O)cc(S(C)(=O)=O)c1	3.401
C-C	ethyl radical, [CH2]C + CS(=O)(=O)c1c[c]cc(S(C)(=O)=O)c1	4.516
C-S	CCc1c[c]cc(S(C)(=O)=O)c1 + C[S](=O)=O	3.576
C-S	CCc1cc([S](=O)=O)cc(S(C)(=O)=O)c1 + methyl radical, [CH3]	3.145
C-H	[CH2]Cc1cc(S(C)(=O)=O)cc(S(C)(=O)=O)c1 + hydrogen atom, [H]	4.429
C-H	C[CH]c1cc(S(C)(=O)=O)cc(S(C)(=O)=O)c1 + hydrogen atom, [H]	3.793
C-H	CCc1[c]c(S(C)(=O)=O)cc(S(C)(=O)=O)c1 + hydrogen atom, [H]	4.975
C-H	[CH2]S(=O)(=O)c1cc(CC)cc(S(C)(=O)=O)c1 + hydrogen atom, [H]	4.529
C-H	CCc1cc(S(C)(=O)=O)[c]c(S(C)(=O)=O)c1 + hydrogen atom, [H]	5.022

### CN(C)c1cc(Br)cc([N+](=O)[O-])c1

bond	radicals formed	bond dissociation enthalpy (eV)
C-N	methyl radical, [CH3] + C[N]c1cc(Br)cc([N+](=O)[O-])c1	3.161
C-N	C[N]C + O=[N+]([O-])c1c[c]cc(Br)c1	4.221
C-Br	CN(C)c1c[c]cc([N+](=O)[O-])c1 + bromine atom, [Br]	3.537
C-H	[CH2]N(C)c1cc(Br)cc([N+](=O)[O-])c1 + hydrogen atom, [H]	3.940
C-H	CN(C)c1[c]c(Br)cc([N+](=O)[O-])c1 + hydrogen atom, [H]	4.902
C-H	CN(C)c1cc(Br)[c]c([N+](=O)[O-])c1 + hydrogen atom, [H]	5.109
C-H	CN(C)c1[c]c([N+](=O)[O-])cc(Br)c1 + hydrogen atom, [H]	4.972
C-N	CN(C)c1c[c]cc(Br)c1 + O=[N+][O-]	3.165